## Calculated conformers (isolated molecules, atoms numbered as in the SMILES, hydrogens last, ±0.004 eV)

### C[Si](C)(C)[C@H](O)Cc1ccc(N)cc1

| conformer | shape | energy above the lowest (eV) |
| --- | --- | --- |
| 1 | C1-Si2-C5-O6 61°; Si2-C5-O6-H25 -178°; Si2-C5-C7-C8 178°; C5-C7-C8-C9 -95°; C10-C11-N12-H30 -156° | 0.000 |
| 2 | C1-Si2-C5-O6 50°; Si2-C5-O6-H25 -63°; Si2-C5-C7-C8 61°; C5-C7-C8-C9 -103°; C10-C11-N12-H30 -155° | 0.056 |
| 3 | C1-Si2-C5-O6 72°; Si2-C5-O6-H25 55°; Si2-C5-C7-C8 -61°; C5-C7-C8-C9 -64°; C10-C11-N12-H30 27° | 0.072 |
| 4 | C1-Si2-C5-O6 176°; Si2-C5-O6-H25 167°; Si2-C5-C7-C8 52°; C5-C7-C8-C9 66°; C10-C11-N12-H30 -156° | 0.075 |

### NCC(=O)[C@H](O)c1ccncc1

| conformer | shape | energy above the lowest (eV) |
| --- | --- | --- |
| 1 | H13-N1-C2-C3 -54°; N1-C2-C3-O4 -4°; C2-C3-C5-O6 -179°; C3-C5-O6-H18 3°; C3-C5-C7-C8 -93°; hydrogen bond O6-H···O4 1.96 Å | 0.000 |
| 2 | H13-N1-C2-C3 66°; N1-C2-C3-O4 2°; C2-C3-C5-O6 -176°; C3-C5-O6-H18 0°; C3-C5-C7-C8 -92°; hydrogen bond O6-H···O4 1.96 Å | 0.001 |

### C#Cn1nnc(/C(=C(/Cl)c2cc(Cl)sn2)P(C)C)n1

| conformer | shape | energy above the lowest (eV) |
| --- | --- | --- |
| 1 | N5-C6-C7-C8 -111°; C7-C8-C10-C11 -149°; C6-C7-P16-C17 7° | 0.000 |
| 2 | N5-C6-C7-C8 -66°; C7-C8-C10-C11 146°; C6-C7-P16-C17 81° | 0.006 |
| 3 | N5-C6-C7-C8 71°; C7-C8-C10-C11 -149°; C6-C7-P16-C17 99° | 0.011 |
| 4 | N5-C6-C7-C8 -108°; C7-C8-C10-C11 -152°; C6-C7-P16-C17 -1° | 0.016 |

### C#Cn1nnc(/C(=C(\Cl)c2cc(Cl)sn2)P(C)C)n1

| conformer | shape | energy above the lowest (eV) |
| --- | --- | --- |
| 1 | N5-C6-C7-C8 107°; C7-C8-C10-C11 -143°; C6-C7-P16-C17 -18° | 0.000 |
| 2 | N5-C6-C7-C8 -82°; C7-C8-C10-C11 -143°; C6-C7-P16-C17 -17° | 0.003 |

### CC(C)CNC(=O)[C@H](N)Br

| conformer | shape | energy above the lowest (eV) |
| --- | --- | --- |
| 1 | C1-C2-C4-N5 -176°; C2-C4-N5-C6 77°; C4-N5-C6-O7 11°; N5-C6-C8-N9 -156°; C6-C8-N9-H22 -170° | 0.000 |
| 2 | C1-C2-C4-N5 60°; C2-C4-N5-C6 96°; C4-N5-C6-O7 7°; N5-C6-C8-N9 -157°; C6-C8-N9-H22 -38° | 0.012 |
| 3 | C1-C2-C4-N5 174°; C2-C4-N5-C6 -85°; C4-N5-C6-O7 6°; N5-C6-C8-N9 -156°; C6-C8-N9-H22 -39° | 0.037 |
| 4 | C1-C2-C4-N5 -62°; C2-C4-N5-C6 -105°; C4-N5-C6-O7 8°; N5-C6-C8-N9 -155°; C6-C8-N9-H22 -39° | 0.047 |
| 5 | C1-C2-C4-N5 62°; C2-C4-N5-C6 83°; C4-N5-C6-O7 3°; N5-C6-C8-N9 -6°; C6-C8-N9-H22 -74° | 0.138 |

### CS[C@H]1CC[C@@H](c2ccc(Cl)cc2)C1=O

| conformer | shape | energy above the lowest (eV) |
| --- | --- | --- |
| 1 | C1-S2-C3-C4 -179°; C5-C6-C7-C8 -114° | 0.000 |
| 2 | C1-S2-C3-C4 -179°; C5-C6-C7-C8 -180° | 0.044 |
| 3 | C1-S2-C3-C4 -73°; C5-C6-C7-C8 -178° | 0.124 |
| 4 | C1-S2-C3-C4 169°; C5-C6-C7-C8 -81° | 0.126 |
| 5 | C1-S2-C3-C4 172°; C5-C6-C7-C8 175° | 0.135 |